Calculated reaction enthalpies from bond strengths (isolated molecules, 298.15 K, bond dissociation enthalpies in kJ/mol, ±3 kJ/mol):

c1cncc(CNC2OCCCCS2)c1 + [H][H] -> c1ccncc1 + CNC1OCCCCS1: ΔH -23 kJ/mol
  broken: C-C in c1cncc(CNC2OCCCCS2)c1 399, H-H in [H][H] 435
  formed: C-H in c1ccncc1 473, C-H in CNC1OCCCCS1 384

c1cnnc(OCc2ccc3cncnc3c2)c1 + ClCl -> Cl + ClC(Oc1cccnn1)c1ccc2cncnc2c1: ΔH -123 kJ/mol
  broken: H-C in c1cnnc(OCc2ccc3cncnc3c2)c1 353, Cl-Cl in ClCl 242
  formed: H-Cl in Cl 431, C-Cl in ClC(Oc1cccnn1)c1ccc2cncnc2c1 287